Calculated bond dissociation enthalpies (isolated molecules, 298.15 K, ±0.6 kcal/mol):

O=[N+]([O-])c1ccc(C(F)(F)F)cc1Cl

bond	radicals formed	bond dissociation enthalpy (kcal/mol)
C-N	O=[N+][O-] + FC(F)(F)c1cc[c]c(Cl)c1	66.8
C-Cl	O=[N+]([O-])c1[c]cc(C(F)(F)F)cc1 + chlorine atom, [Cl]	92.5
C-C	O=[N+]([O-])c1cc[c]cc1Cl + F[C](F)F	108.8
C-H	O=[N+]([O-])c1c[c]c(C(F)(F)F)cc1Cl + hydrogen atom, [H]	115.6
C-H	O=[N+]([O-])c1[c]cc(C(F)(F)F)cc1Cl + hydrogen atom, [H]	116.1
C-H	O=[N+]([O-])c1ccc(C(F)(F)F)[c]c1Cl + hydrogen atom, [H]	116.4
C-F	O=[N+]([O-])c1ccc([C](F)F)cc1Cl + fluorine atom, [F]	117.0

O=[N+]([O-])c1ccc(CCO)cn1

bond	radicals formed	bond dissociation enthalpy (kcal/mol)
C-N	O=[N+][O-] + OCCc1cc[c]nc1	66.9
C-C	[CH2]c1ccc([N+](=O)[O-])nc1 + [CH2]O	75.1
C-H	O=[N+]([O-])c1ccc([CH]CO)cn1 + hydrogen atom, [H]	90.1
C-O	[CH2]Cc1ccc([N+](=O)[O-])nc1 + hydroxyl radical, [OH]	95.0
C-H	O=[N+]([O-])c1ccc(C[CH]O)cn1 + hydrogen atom, [H]	95.2
O-H	[O]CCc1ccc([N+](=O)[O-])nc1 + hydrogen atom, [H]	105.6
C-C	O=[N+]([O-])c1cc[c]cn1 + [CH2]CO	105.8
C-H	O=[N+]([O-])c1ccc(CCO)[c]n1 + hydrogen atom, [H]	108.3
C-H	O=[N+]([O-])c1c[c]c(CCO)cn1 + hydrogen atom, [H]	113.1
C-H	O=[N+]([O-])c1[c]cc(CCO)cn1 + hydrogen atom, [H]	114.9